## Conformers, computed (isolated molecules, atoms numbered as in the SMILES, hydrogens last, ±0.4 kJ/mol)

### C[C@@H]1C[C@H](C(F)(F)F)C[C@@](Cl)(OC(F)(F)F)[C@H]1Sc1c[nH]nn1

conformer,shape,relative energy (kJ/mol)
1,C3-C4-C5-F6 179°; C9-C10-O12-C13 -47°; C10-O12-C13-F14 -163°; C10-C17-S18-C19 82°; C17-S18-C19-C20 -107°; C1 on C2 equatorial; C5 on C4 equatorial; Cl11 on C10 equatorial; O12 on C10 axial; S18 on C17 equatorial,0.0
2,C3-C4-C5-F6 179°; C9-C10-O12-C13 -78°; C10-O12-C13-F14 -81°; C10-C17-S18-C19 -106°; C17-S18-C19-C20 135°; C1 on C2 equatorial; C5 on C4 equatorial; Cl11 on C10 equatorial; O12 on C10 axial; S18 on C17 equatorial,0.6
3,C3-C4-C5-F6 -62°; C9-C10-O12-C13 -48°; C10-O12-C13-F14 77°; C10-C17-S18-C19 -112°; C17-S18-C19-C20 139°; C1 on C2 equatorial; C5 on C4 equatorial; Cl11 on C10 equatorial; O12 on C10 axial; S18 on C17 equatorial,1.4

### C[C@@H]1C[C@H](C(F)(F)F)C[C@@H](S(C)(=O)=O)O1

conformer,shape,relative energy (kJ/mol)
1,C3-C4-C5-F6 179°; C9-C10-S11-C12 -180°; C1 on C2 equatorial; C5 on C4 equatorial; S11 on C10 axial,0.0
2,C3-C4-C5-F6 60°; C9-C10-S11-C12 -78°; C1 on C2 equatorial; C5 on C4 equatorial; S11 on C10 axial,14.3
3,C3-C4-C5-F6 59°; C9-C10-S11-C12 -180°,16.7

### C[C@@H]1C[C@H](C(F)(F)F)CN1

conformer,shape,relative energy (kJ/mol)
1,C3-C4-C5-F6 59°,0.0
2,C3-C4-C5-F6 -178°,5.6